Calculated bond dissociation enthalpies of CC(=O)CCC(=O)C(=O)CCCO (gas phase, 298.15 K, from a machine-learned potential, ±2 kJ/mol)

bond: radicals formed | bond dissociation enthalpy (kJ/mol)
C-C: CC(=O)CC[C]=O + O=[C]CCCO | 316.2
C-C: [CH2]C(C)=O + [CH2]C(=O)C(=O)CCCO | 333.9
C-C: methyl radical, [CH3] + O=[C]CCC(=O)C(=O)CCCO | 346.5
C-C: [CH2]C(=O)C(=O)CCC(C)=O + [CH2]CO | 352.4
C-C: acetyl radical, C[C]=O + [CH2]CC(=O)C(=O)CCCO | 356.2
C-C: CC(=O)CCC(=O)[C]=O + [CH2]CCO | 360.2
C-C: [CH2]CC(C)=O + O=[C]C(=O)CCCO | 360.2
C-C: [CH2]CC(=O)C(=O)CCC(C)=O + [CH2]O | 365.9
C-H: CC(=O)CCC(=O)C(=O)[CH]CCO + hydrogen atom, [H] | 381.7
C-H: CC(=O)[CH]CC(=O)C(=O)CCCO + hydrogen atom, [H] | 388.0
C-H: CC(=O)C[CH]C(=O)C(=O)CCCO + hydrogen atom, [H] | 389.2
C-H: CC(=O)CCC(=O)C(=O)CC[CH]O + hydrogen atom, [H] | 393.7
C-O: [CH2]CCC(=O)C(=O)CCC(C)=O + hydroxyl radical, [OH] | 400.5
C-H: [CH2]C(=O)CCC(=O)C(=O)CCCO + hydrogen atom, [H] | 403.4
C-H: CC(=O)CCC(=O)C(=O)C[CH]CO + hydrogen atom, [H] | 413.4
O-H: CC(=O)CCC(=O)C(=O)CCC[O] + hydrogen atom, [H] | 442.0